# Enthalpies of isomers, computed (gas phase, 298.15 K)

## C15H30N3OPS (±0.9 kcal/mol)

isomer,enthalpy above the lowest of these (kcal/mol)
CC[C@@](COC)(C[C@H](NP(C)C)C(C)(C)C)c1nncs1,0.0
CN(C)[C@@H]1CC[C@H]2N[C@@H]3CCCO[C@@H]3[C@@]2(S)N(P(C)C)C1,5.8

## C15H11N3 (±0.3 kcal/mol)

isomer,enthalpy above the lowest of these (kcal/mol)
N#Cc1ccc(/N=C/C=C/c2ccncc2)cc1,0.0
N#Cc1ccc(/N=C\C=C\c2ccncc2)cc1,2.3
N#Cc1ccc(/N=C/C=C\c2ccncc2)cc1,3.0
N#Cc1ccc(/N=C\C=C/c2ccncc2)cc1,5.2

## C13H24O (±0.2 kcal/mol)

isomer,enthalpy above the lowest of these (kcal/mol)
CC(C)(C)[C@@]12CCCC[C@@H]1CCCO2,0.0
CC(C)(C)[C@@]12CCCC[C@H]1CCCO2,6.1

## C7H13NO2 (±0.2 kcal/mol)

isomer,enthalpy above the lowest of these (kcal/mol)
CC(C)(C)C/C=C/[N+](=O)[O-],0.0
CC(C)(C)C/C=C\[N+](=O)[O-],2.6

## C10H20N4O3S2Si (±0.3 kcal/mol)

isomer,enthalpy above the lowest of these (kcal/mol)
C[Si](C)(C)[C@@H](NS(=O)(=O)c1ncno1)S[C@H]1CC[C@@H]1N,0.0
C[Si](C)(C)[C@@H](NS(=O)(=O)c1ncno1)S[C@H]1CC[C@H]1N,0.9
C[Si](C)(C)[C@@H](NS(=O)(=O)c1ncno1)S[C@@H]1CC[C@@H]1N,2.4
C[Si](C)(C)[C@@H](NS(=O)(=O)c1ncno1)S[C@@H]1CC[C@H]1N,2.5

## C12H15N3O6S (±0.3 kcal/mol)

isomer,enthalpy above the lowest of these (kcal/mol)
C[C@@H](O)O[C@H](c1ccc(CO)nc1)c1nonc1S(C)(=O)=O,0.0
C[C@@H](O)O[C@@H](c1ccc(CO)nc1)c1nonc1S(C)(=O)=O,1.9